Geometry, computed (isolated molecules, Å, at the energy minimum):

CC(C)(CN[C@@H]1CC[C@@H]2CC[C@H]2C1)C(F)F, C13H23F2N

39
C13H23F2N
C -1.8221 2.0440 -0.4846
C -1.7525 1.2111 -1.7617
C -1.9588 2.0878 -2.9924
C -0.3892 0.5159 -1.8668
N -0.1893 -0.5045 -0.8430
C 1.2227 -0.8414 -0.6258
C 1.3129 -2.2608 -0.0357
C 0.7961 -2.4122 1.4076
C 1.5460 -1.3714 2.2018
C 1.3079 -0.7936 3.6129
C 1.7886 0.5691 3.0269
C 1.3132 0.0347 1.6603
C 1.8831 0.2236 0.2774
C -2.8367 0.1537 -1.6863
F -4.0739 0.7157 -1.7612
F -2.7413 -0.7164 -2.7367
H -2.8070 2.4933 -0.3656
H -1.0853 2.8462 -0.5289
H -1.6038 1.4293 0.3879
H -1.1456 2.8105 -3.0643
H -2.8967 2.6355 -2.9287
H -1.9677 1.4916 -3.9039
H 0.3726 1.2861 -1.7396
H -0.2654 0.1099 -2.8783
H -0.6628 -1.3495 -1.1405
H 1.7589 -0.8606 -1.5861
H 0.7873 -2.9443 -0.7081
H 2.3637 -2.5615 -0.0524
H -0.2782 -2.2215 1.4549
H 0.9711 -3.4331 1.7521
H 2.6206 -1.5797 2.1218
H 1.8582 -1.2211 4.4481
H 0.2457 -0.7528 3.8550
H 1.3440 1.4849 3.4104
H 2.8758 0.6414 3.0744
H 0.2311 0.1855 1.6108
H 2.9647 0.0631 0.2846
H 1.7058 1.2216 -0.1284
H -2.7936 -0.4302 -0.7680

Rotational constants (GHz): 0.954, 0.263, 0.250

CC(C)(CN[C@@H]1CC[C@H]2CC[C@@H]2C1)C(F)F, C13H23F2N

39
C13H23F2N
C -2.4515 3.5810 0.8569
C -2.3245 2.0614 0.8959
C -2.7373 1.5329 2.2682
C -0.8795 1.6703 0.5753
N -0.6742 0.2280 0.6023
C 0.6286 -0.1918 0.0843
C 0.5962 -0.2009 -1.4545
C 1.8898 -0.7080 -2.1175
C 2.1543 -2.0578 -1.4985
C 3.4110 -2.9545 -1.4868
C 3.0003 -3.3403 -0.0333
C 2.2809 -1.9760 0.0184
C 0.9924 -1.5594 0.6822
C -3.2312 1.4359 -0.1489
F -4.5335 1.7676 0.0883
F -2.9333 1.9117 -1.3917
H -1.8053 4.0223 1.6156
H -2.1601 3.9756 -0.1149
H -3.4756 3.8883 1.0602
H -2.0346 1.8839 3.0250
H -3.7310 1.8877 2.5343
H -2.7547 0.4428 2.2926
H -0.2183 2.1995 1.2779
H -0.6380 2.0339 -0.4230
H -0.7460 -0.0923 1.5603
H 1.4136 0.5160 0.4001
H 0.3598 0.8016 -1.8136
H -0.2348 -0.8441 -1.7567
H 1.7581 -0.7445 -3.2000
H 2.7205 -0.0279 -1.9088
H 1.3016 -2.7120 -1.7166
H 3.4903 -3.7445 -2.2299
H 4.3263 -2.3624 -1.4820
H 3.7854 -3.5398 0.6923
H 2.2894 -4.1668 -0.0423
H 3.0482 -1.2241 0.2388
H 0.1951 -2.2747 0.4615
H 1.0761 -1.4708 1.7694
H -3.1545 0.3519 -0.1807

Rotational constants (GHz): 1.286, 0.209, 0.198